Computed forces (eV/Å, ±0.009) and positions (Å), a distorted molecule. Atoms in the order of the SMILES, hydrogens last

**N#CCC[C@H](O)c1ccccc1**

Energy above the relaxed shape: 0.375 eV

atom Fx Fy Fz x y z
N1 -0.197 0.623 -1.365 -0.658 -3.975 1.741
C2 0.261 -0.910 1.895 -0.811 -3.508 0.679
C3 -0.196 0.113 -1.021 -0.969 -2.899 -0.620
C4 0.302 -0.417 -0.120 -0.222 -1.559 -0.711
C5 0.269 -1.688 0.407 -0.757 -0.525 0.287
O6 0.992 -0.802 -0.542 -2.131 -0.327 -0.051
C7 1.705 3.245 0.157 0.071 0.678 0.199
C8 -1.704 -1.830 -0.094 1.145 0.965 1.098
C9 0.929 -0.666 1.386 1.898 2.121 0.994
C10 -2.079 -0.348 -1.905 1.645 3.052 0.051
C11 1.640 -0.617 1.653 0.566 2.832 -0.856
C12 -0.241 -1.577 1.123 -0.168 1.682 -0.793
H13 0.263 -0.088 0.069 -2.038 -2.729 -0.806
H14 -0.181 0.393 0.415 -0.601 -3.605 -1.390
H15 -0.691 0.333 0.105 0.865 -1.748 -0.566
H16 -0.017 -0.022 0.152 -0.345 -1.159 -1.724
H17 -0.426 0.303 -0.753 -0.624 -0.956 1.319
H18 -0.590 0.849 0.822 -2.481 0.277 0.574
H19 0.129 0.629 -0.526 1.312 0.227 1.908
H20 -0.164 -0.130 -0.073 2.711 2.292 1.696
H21 0.751 1.188 -0.036 2.230 3.912 -0.045
H22 -0.361 1.348 -1.263 0.372 3.512 -1.611
H23 -0.394 0.070 -0.488 -0.983 1.502 -1.458